Computed enthalpies of isomers (isolated molecules, 298.15 K, ±0.5 kcal/mol)

C7H12N2O

isomer: relative enthalpy (kcal/mol)
N#CCCCCCC(N)=O: 0.0
CC(=O)NC[C@H](C)CC#N: 1.9
CC(=O)NCCCCC#N: 3.5
CC/C(=N\CCC#N)OC: 28.6
C=CC/N=C/CNC(C)=O: 28.9
NC(=O)C/C=N/CC1CC1: 30.9
NC(=O)C/N=C/CC1CC1: 31.1
CCC/C(=N\CC#N)OC: 32.1
C/N=C(\CCO)CCC#N: 32.2
C/N=C(/CCC#N)COC: 45.2
CC#CC/C(=N\CN)OC: 64.3
C#CC/C(=N\CCN)OC: 69.9

C7H11N3

CCc1cc(N)nc(N)c1: 0.0
NCn1cc2c(n1)CCC2: 35.6
C=Cc1c[nH]c(N(C)C)n1: 35.8
C=CCc1cc(CN)n[nH]1: 44.0
CC(C)(C)c1ccnnn1: 56.9

C7H11F3N2O3

NC(=O)C[C@H](C(=O)NCCO)C(F)(F)F: 0.0
NC(=O)[C@H]1CCCN[C@]1(O)OC(F)(F)F: 1.3
CC(=O)O[C@H](CN)C(=O)NCC(F)(F)F: 6.0
CC(=O)C[C@H](N)C(=O)NCOC(F)(F)F: 11.9
NC(=O)[C@H]1C[C@@H]([C@H](N)OC(F)(F)F)CO1: 12.1
CO/C(COC(F)(F)F)=N/CNC(C)=O: 30.3
COC(=O)N1C[C@](N)(OC)[C@H]1C(F)(F)F: 41.8
O/N=C/OC[C@H]1CCN[C@@H]1OC(F)(F)F: 69.8

C9H11NO

COC(=N)Cc1ccccc1: 0.0
N=C(CO)Cc1ccccc1: 1.5
COc1ccc(C(C)=N)cc1: 7.6
C[C@H]1O[C@@H]1c1ccc(N)cc1: 13.9
COc1ccc(CC=N)cc1: 14.3
C=C(/C=C/CC(C)=O)CC#N: 22.0
C=C[C@H](C=O)C[C@@H](C#N)C=C: 35.5
C=C(C#CC)/C=C\NC(C)=O: 37.6
C=C(C)C(=C)CO/C=C/C#N: 43.7
C#CC/C=C/C(=C)NC(C)=O: 47.6
C=CCC(=C)CO/C=C/C#N: 48.8
C=CC/C=C/OCC(=C)C#N: 52.2